# Bond dissociation enthalpies, computed (isolated molecules, 298.15 K, ±1.9 kJ/mol)

## CCOC(=O)CS

bond: radicals formed; bond dissociation enthalpy (kJ/mol)
C-C: [CH3] (methyl radical) + [CH2]OC(=O)CS; 379.1
C-O: [CH2]C (ethyl radical) + [O]C(=O)CS; 375.7
C-O: CC[O] + O=[C]CS; 416.0
C-C: CCO[C]=O + [CH2]S; 356.2
C-S: [CH2]C(=O)OCC + [SH] (sulfanyl radical); 289.4
C-H: [CH2]COC(=O)CS + [H] (hydrogen atom); 430.2
C-H: C[CH]OC(=O)CS + [H] (hydrogen atom); 410.2
C-H: CCOC(=O)[CH]S + [H] (hydrogen atom); 351.6
S-H: CCOC(=O)C[S] + [H] (hydrogen atom); 366.9

## CN(C)CS(C)=O

C-N: [CH3] (methyl radical) + C[N]CS(C)=O; 318.5
C-N: C[N]C + [CH2]S(C)=O; 329.6
C-S: [CH2]N(C)C + C[S]=O; 189.0
C-S: CN(C)C[S]=O + [CH3] (methyl radical); 226.7
C-H: [CH2]N(C)CS(C)=O + [H] (hydrogen atom); 384.2
C-H: CN(C)[CH]S(C)=O + [H] (hydrogen atom); 376.3
C-H: [CH2]S(=O)CN(C)C + [H] (hydrogen atom); 416.5

## CC(C=[N+]=[N-])CCC(F)(F)F

C-C: [CH3] (methyl radical) + [N-]=[N+]=C[CH]CCC(F)(F)F; 266.6
C-C: C[CH]CCC(F)(F)F + [CH]=[N+]=[N-]; 353.5
C-C: C[CH]C=[N+]=[N-] + [CH2]CC(F)(F)F; 263.9
C-C: [CH2]C(C)C=[N+]=[N-] + [CH2]C(F)(F)F; 391.0
C-C: [CH2]CC(C)C=[N+]=[N-] + F[C](F)F; 425.1
C-F: CC(C=[N+]=[N-])CC[C](F)F + [F] (fluorine atom); 534.0
C-H: [CH2]C(C=[N+]=[N-])CCC(F)(F)F + [H] (hydrogen atom); 426.2
C-H: C[C](C=[N+]=[N-])CCC(F)(F)F + [H] (hydrogen atom); 300.0
C-H: CC([C]=[N+]=[N-])CCC(F)(F)F + [H] (hydrogen atom); 401.5
C-H: CC([CH]CC(F)(F)F)C=[N+]=[N-] + [H] (hydrogen atom); 418.3
C-H: CC(C=[N+]=[N-])C[CH]C(F)(F)F + [H] (hydrogen atom); 426.4

## O=C=C(O)CC(F)(F)F

C-O: O=C=[C]CC(F)(F)F + [OH] (hydroxyl radical); 365.0
C-C: O=C=[C]O + [CH2]C(F)(F)F; 351.4
C-C: [CH2]C(O)=C=O + F[C](F)F; 315.6
C-F: O=C=C(O)C[C](F)F + [F] (fluorine atom); 534.6
O-H: [O]C(=C=O)CC(F)(F)F + [H] (hydrogen atom); 297.4
C-H: O=C=C(O)[CH]C(F)(F)F + [H] (hydrogen atom); 368.0